# Heats of reaction (calculated, gas phase, 298.15 K, from a machine-learned potential, ±0.04 eV)

reaction: type; ΔH (eV)
CC=Cc1cccc(C(N)=O)c1 + bromine (BrBr) → CC(Br)C(Br)c1cccc(C(N)=O)c1: addition of bromine to the C=C bond; -1.127
CC=Cc1cccc(C(N)=O)c1 + chlorine (ClCl) → NC(=O)c1cccc(C=CCCl)c1 + hydrogen chloride (Cl): chlorination of a saturated carbon; -1.183
CC=Cc1cccc(C(N)=O)c1 + 1,3-butadiene (C=CC=C) → CC1CC=CCC1c1cccc(C(N)=O)c1: Diels-Alder reaction with 1,3-butadiene; -1.616
CC=Cc1cccc(C(N)=O)c1 + water (O) → CCC(O)c1cccc(C(N)=O)c1: addition of water to the C=C bond; -0.325
CC(=O)OOCOc1ccccc1 + nitric acid (O[N+](=O)[O-]) → CC(=O)OOCOc1cccc([N+](=O)[O-])c1 + water (O): nitration of the aromatic ring with nitric acid; -1.323
CC(=O)OOCOc1ccccc1 + nitric acid (O[N+](=O)[O-]) → CC(=O)OOCOc1ccc([N+](=O)[O-])cc1 + water (O): nitration of the aromatic ring with nitric acid; -1.358
CC(=O)OOCOc1ccccc1 + chlorine (ClCl) → CC(=O)OOCOc1ccc(Cl)cc1 + hydrogen chloride (Cl): chlorination of the aromatic ring; -1.262
CC(=O)OOCOc1ccccc1 + methane (C) → ethane (CC) + O=COOCOc1ccccc1: exchange of groups with methane; 0.444
FC(F)(F)C1CCC(c2ccncc2)C1 + chlorine (ClCl) → FC(F)(F)C1CCC(Cl)(c2ccncc2)C1 + hydrogen chloride (Cl): chlorination of a saturated carbon; -1.327
FC(F)(F)C1CCC(c2ccncc2)C1 + nitric acid (O[N+](=O)[O-]) → O=[N+]([O-])c1cc(C2CCC(C(F)(F)F)C2)ccn1 + water (O): nitration of the aromatic ring with nitric acid; -1.259
FC(F)(F)C1CCC(c2ccncc2)C1 + chlorine (ClCl) → FC(F)(F)C1CC(c2ccncc2)CC1Cl + hydrogen chloride (Cl): chlorination of a saturated carbon; -1.277
FC(F)(F)C1CCC(c2ccncc2)C1 + chlorine (ClCl) → FC(F)(F)C1CCC(c2ccnc(Cl)c2)C1 + hydrogen chloride (Cl): chlorination of the aromatic ring; -1.336